Reaction energies (calculated, isolated molecules, 298.15 K, from a machine-learned potential, ±0.6 kcal/mol):

reaction	type	reaction enthalpy (kcal/mol)
C=CCOCC=CC#N + Cl (hydrogen chloride) → N#CC=CCOCCCCl	addition of hydrogen chloride to the C=C bond	-16.4
C=CCOCC=CC#N + ClCl (chlorine) → C=CC(Cl)OCC=CC#N + Cl (hydrogen chloride)	chlorination of a saturated carbon	-32.4
C=CCOCC=CC#N + O (water) → C=CCOCC=CC(N)=O	addition of water to the C≡N bond	-17.7
C=CCOCC=CC#N + Br (hydrogen bromide) → C=CCOCC(Br)CC#N	addition of hydrogen bromide to the C=C bond	-15.8
C=CCOCC=CC#N + C=CC=C (1,3-butadiene) → C=CCOCC1CC=CCC1C#N	Diels-Alder reaction with 1,3-butadiene	-40.7
C=CCOCC=CC#N + BrBr (bromine) → C=CCOCC(Br)C(Br)C#N	addition of bromine to the C=C bond	-20.6
C=CCOCC=CC#N + C (methane) → C=C (ethylene) + CCOCC=CC#N	exchange of groups with methane	4.5
C=CCOCC=CC#N + [H][H] (hydrogen) → CCCOCC=CC#N	hydrogenation of the C=C bond	-31.6